Reaction enthalpies from bond strengths (computed, gas phase, 298.15 K, bond dissociation enthalpies in kcal/mol, ±0.5 kcal/mol)

C=C(C(N)=O)C1CCC1 + chloromethane (CCl) -> C=C(C(C)=O)C1CCC1 + NCl: ΔH 36.5 kcal/mol
  broken: C-N in C=C(C(N)=O)C1CCC1 97.1, C-Cl in chloromethane (CCl) 83.6
  formed: C-C in C=C(C(C)=O)C1CCC1 82.9, N-Cl in NCl 61.3